Calculated enthalpies of isomers (isolated molecules, 298.15 K, machine-learned potential, ±1.7 kJ/mol)

**C20H30N2S**

isomer: ΔH relative to the lowest isomer listed (kJ/mol)
C=Cc1cccc(CCC[C@@H]2[C@@H]3C[C@@H](N(C)C)S[C@H]23)c1N(C)C: 0.0
C=Cc1cccc(CCC[C@@H]2[C@@H]3C[C@H](N(C)C)S[C@H]23)c1N(C)C: 3.7

**C7H10O4**

O=C(O)C[C@@H]1CC[C@@H](O)C1=O: 0.0
CC(=O)COC(=O)CC(C)=O: 45.2
CC(=O)C[C@@H](C=O)OC(C)=O: 55.5
C=CCCC(=O)OC(=O)CO: 96.6
COC(=O)CC(=O)/C=C/CO: 127.7